Conformers (calculated, isolated molecules, atoms numbered as in the SMILES, hydrogens last, ±0.4 kJ/mol):

**C/N=C(/C[C@H]1CO1)[C@H]1CO1**

conformer: shape, energy above the lowest (kJ/mol)
1: N2-C3-C4-C5 94°; C3-C4-C5-C6 96°; N2-C3-C8-C9 116°, 0.0
2: N2-C3-C4-C5 -7°; C3-C4-C5-C6 98°; N2-C3-C8-C9 118°, 0.8
3: N2-C3-C4-C5 97°; C3-C4-C5-C6 -48°; N2-C3-C8-C9 107°, 0.8
4: N2-C3-C4-C5 -110°; C3-C4-C5-C6 81°; N2-C3-C8-C9 106°, 3.3
5: N2-C3-C4-C5 -116°; C3-C4-C5-C6 -146°; N2-C3-C8-C9 -112°, 4.9

**C/N=C(/C[C@H]1CO1)[C@@H]1CO1**

1: N2-C3-C4-C5 -105°; C3-C4-C5-C6 88°; N2-C3-C8-C9 -119°, 0.0
2: N2-C3-C4-C5 5°; C3-C4-C5-C6 94°; N2-C3-C8-C9 -116°, 0.4
3: N2-C3-C4-C5 -95°; C3-C4-C5-C6 -137°; N2-C3-C8-C9 -70°, 3.6
4: N2-C3-C4-C5 99°; C3-C4-C5-C6 -34°; N2-C3-C8-C9 116°, 4.0

**C/N=C(\C[C@H]1CO1)[C@@H]1CO1**

1: N2-C3-C4-C5 -86°; C3-C4-C5-C6 99°; N2-C3-C8-C9 -139°, 0.0
2: N2-C3-C4-C5 81°; C3-C4-C5-C6 90°; N2-C3-C8-C9 -32°, 8.6
3: N2-C3-C4-C5 94°; C3-C4-C5-C6 -150°; N2-C3-C8-C9 -43°, 8.8
4: N2-C3-C4-C5 94°; C3-C4-C5-C6 -146°; N2-C3-C8-C9 -63°, 9.4
5: N2-C3-C4-C5 -95°; C3-C4-C5-C6 -141°; N2-C3-C8-C9 -31°, 10.1

**CC(=O)NC[P@](C)[C@H]1C[C@H](N(C)O)c2onnc2[C@H]1O**

1: C1-C2-N4-C5 -176°; C2-N4-C5-P6 107°; N4-C5-P6-C7 -70°; C5-P6-C8-C9 69°; C9-C10-N11-C12 -177°, 0.0
2: C1-C2-N4-C5 -178°; C2-N4-C5-P6 104°; N4-C5-P6-C7 -58°; C5-P6-C8-C9 76°; C9-C10-N11-C12 62°, 8.2
3: C1-C2-N4-C5 174°; C2-N4-C5-P6 -95°; N4-C5-P6-C7 31°; C5-P6-C8-C9 -62°; C9-C10-N11-C12 -68°; hydrogen bond N4-H···O20 1.98 Å, 10.6
4: C1-C2-N4-C5 176°; C2-N4-C5-P6 -105°; N4-C5-P6-C7 -76°; C5-P6-C8-C9 66°; C9-C10-N11-C12 172°, 11.2
5: C1-C2-N4-C5 176°; C2-N4-C5-P6 -114°; N4-C5-P6-C7 -70°; C5-P6-C8-C9 -178°; C9-C10-N11-C12 64°, 16.3

**CC(=O)NC[P@](C)[C@H]1C[C@H](N(C)O)c2onnc2[C@@H]1O**

1: C1-C2-N4-C5 175°; C2-N4-C5-P6 -101°; N4-C5-P6-C7 177°; C5-P6-C8-C9 66°; C9-C10-N11-C12 66°; hydrogen bond O13-H···O3 1.83 Å, 0.0
2: C1-C2-N4-C5 177°; C2-N4-C5-P6 104°; N4-C5-P6-C7 -73°; C5-P6-C8-C9 156°; C9-C10-N11-C12 -178°, 0.1
3: C1-C2-N4-C5 176°; C2-N4-C5-P6 -127°; N4-C5-P6-C7 -169°; C5-P6-C8-C9 -170°; C9-C10-N11-C12 59°, 0.3
4: C1-C2-N4-C5 -7°; C2-N4-C5-P6 -105°; N4-C5-P6-C7 57°; C5-P6-C8-C9 172°; C9-C10-N11-C12 169°; hydrogen bond N4-H···O20 2.24 Å, 6.8
5: C1-C2-N4-C5 -4°; C2-N4-C5-P6 -107°; N4-C5-P6-C7 56°; C5-P6-C8-C9 175°; C9-C10-N11-C12 64°; hydrogen bond N4-H···O20 2.22 Å, 8.5

**CC(=O)NC[P@](C)[C@H]1C[C@@H](N(C)O)c2onnc2[C@H]1O**

1: C1-C2-N4-C5 -180°; C2-N4-C5-P6 -104°; N4-C5-P6-C7 -180°; C5-P6-C8-C9 -70°; C9-C10-N11-C12 80°; hydrogen bond O20-H···O3 1.93 Å, 0.0
2: C1-C2-N4-C5 173°; C2-N4-C5-P6 -93°; N4-C5-P6-C7 29°; C5-P6-C8-C9 -64°; C9-C10-N11-C12 -57°; hydrogen bond N4-H···O20 1.99 Å, 5.8
3: C1-C2-N4-C5 175°; C2-N4-C5-P6 -93°; N4-C5-P6-C7 28°; C5-P6-C8-C9 -65°; C9-C10-N11-C12 -168°; hydrogen bond N4-H···O20 2.00 Å, 11.0
4: C1-C2-N4-C5 -176°; C2-N4-C5-P6 96°; N4-C5-P6-C7 -87°; C5-P6-C8-C9 -63°; C9-C10-N11-C12 -168°, 14.7
5: C1-C2-N4-C5 -177°; C2-N4-C5-P6 -98°; N4-C5-P6-C7 51°; C5-P6-C8-C9 166°; C9-C10-N11-C12 -169°, 15.8